Bonds broken and formed, computed (isolated molecules, 298.15 K, bond dissociation enthalpies in kcal/mol, from a machine-learned potential, ±0.5 kcal/mol)

CSCC(=O)OCC(=O)O + S → CSCC(=O)S + O=C(O)CO: ΔH 7.8 kcal/mol
  broken: C-O in CSCC(=O)OCC(=O)O 100.4, S-H in S 90.9
  formed: C-S in CSCC(=O)S 74.4, O-H in O=C(O)CO 109.1

CN(CCl)C(=O)CS(C)(=O)=O + N → NCCl + CNC(=O)CS(C)(=O)=O: ΔH -0.2 kcal/mol
  broken: C-N in CN(CCl)C(=O)CS(C)(=O)=O 90.5, N-H in N 107.2
  formed: C-N in NCCl 89.0, N-H in CNC(=O)CS(C)(=O)=O 108.9

FC(F)(F)CCBr + OO → OCCBr + OC(F)(F)F: ΔH -60.0 kcal/mol
  broken: C-C in FC(F)(F)CCBr 97.5, O-O in OO 50.1
  formed: C-O in OCCBr 93.0, C-O in OC(F)(F)F 114.6

C=Cc1ccc(C)c([N+](=O)[O-])c1 + S → Cc1ccc(S)cc1[N+](=O)[O-] + C=C: ΔH 9.3 kcal/mol
  broken: C-C in C=Cc1ccc(C)c([N+](=O)[O-])c1 117.0, S-H in S 90.9
  formed: C-S in Cc1ccc(S)cc1[N+](=O)[O-] 88.1, C-H in C=C 110.5